**Isomers, calculated (isolated molecules, 298.15 K)**

C5H14N4O (±0.2 kcal/mol):

isomer	ΔH relative to the lowest isomer listed (kcal/mol)
CO[C@@H]1NCNC[C@H]1NN	0.0
CO[C@@H]1NCNC[C@@H]1NN	0.3

C13H19F2NO4 (±0.3 kcal/mol):

isomer	ΔH relative to the lowest isomer listed (kcal/mol)
N[C@@H]1[C@H](C(=O)OC2CCCCC2)[C@@H](C(=O)O)CC1(F)F	0.0
N[C@@H]1[C@@H](C(=O)OC2CCCCC2)[C@@H](C(=O)O)CC1(F)F	2.4
N[C@@H]1[C@H](C(=O)OC2CCCCC2)[C@H](C(=O)O)CC1(F)F	1.8
N[C@@H]1[C@@H](C(=O)OC2CCCCC2)[C@H](C(=O)O)CC1(F)F	0.9

C12H26N2O2S2 (±0.3 kcal/mol):

isomer	ΔH relative to the lowest isomer listed (kcal/mol)
CNS(=O)(=O)CC(C)(C)[C@@H]1S[C@@H](CN)[C@@H](C)[C@H]1C	0.0
CNS(=O)(=O)CC(C)(C)[C@@H]1S[C@H](CN)[C@@H](C)[C@@H]1C	2.4
CNS(=O)(=O)CC(C)(C)[C@@H]1S[C@@H](CN)[C@@H](C)[C@@H]1C	2.6
CNS(=O)(=O)CC(C)(C)[C@@H]1S[C@@H](CN)[C@H](C)[C@@H]1C	0.9

C6H8O4 (±0.2 kcal/mol):

isomer	ΔH relative to the lowest isomer listed (kcal/mol)
O=C/C=C\OCCC(=O)O	3.1
O=C/C=C/OCCC(=O)O	0.0

C3H8BNO4 (±0.4 kcal/mol):

isomer	ΔH relative to the lowest isomer listed (kcal/mol)
COC[C@@H](N=O)B(O)O	110.7
CC(=O)ONCB(O)O	71.4
C[C@@H](NB(O)O)C(=O)O	9.7
O=C(CB(O)O)NCO	29.0
NCC(=O)OCB(O)O	43.8
O=CN(CO)CB(O)O	42.1
CCN(B(O)O)C(=O)O	0.0
N[C@@H](CB(O)O)C(=O)O	27.0
CC(=O)NCOB(O)O	6.2
NC[C@@H](B(O)O)C(=O)O	26.9
NC(=O)COCB(O)O	44.3
CN[C@@H](B(O)O)C(=O)O	34.1

C9H10FN (±0.2 kcal/mol):

isomer	ΔH relative to the lowest isomer listed (kcal/mol)
NC/C=C\c1cccc(F)c1	2.1
NC/C=C/c1cccc(F)c1	0.0